Geometry (computed, isolated molecules, Å, at the energy minimum):

36
C10H13B2BrN5O4P
C 3.1789 0.1948 0.3212
C -3.1671 0.0164 -0.4003
C 3.7993 -1.0108 -0.0005
O 5.0234 -3.5680 -0.7311
O -4.5668 -1.8607 -1.2994
P -1.7594 3.4363 1.1131
O 2.8199 -4.4703 -1.1657
C 1.6460 -1.8861 -0.4986
H -1.4464 -1.8219 -0.9008
H 3.2273 -5.3051 -1.3979
N -2.5832 2.0178 0.4422
C -3.9263 1.9193 0.2441
H -0.0961 1.9132 2.0905
H -0.2555 3.4593 2.9593
H 0.2204 2.8319 -0.2152
H 4.8732 -1.1034 0.0766
C 3.0241 -2.0899 -0.4228
C -2.0866 0.7798 0.0239
B -3.3154 -1.4418 -0.9836
Br -5.1135 3.2949 0.6354
H 3.7673 1.0424 0.6487
O -2.2670 -2.2670 -1.1748
N -0.2859 -0.5171 -0.2598
B 3.6658 -3.4700 -0.7989
H -0.8924 3.9266 -1.0909
C -0.7992 2.6573 2.4576
N -4.3130 0.7686 -0.2466
H -5.2036 -1.1659 -1.1062
H 0.9793 -2.6747 -0.8194
C 1.1261 -0.6430 -0.1532
C -0.4433 3.6890 -0.1276
N 1.8647 0.3912 0.2511
N -0.7276 0.6016 0.1134
H 0.1246 4.5617 0.1994
H -1.4821 2.2143 3.1812
H 5.3902 -4.4210 -0.9645
SMILES: CP(C)n1c(Br)nc(B(O)O)c1/N=N/c1cc(B(O)O)ccn1

29
C12H15NO
C 0.9315 -0.8166 3.2636
C 0.8538 -1.1425 1.7994
C 0.1556 2.0709 -1.6756
H -0.8708 -4.2996 1.9236
H 0.9684 1.0186 -4.7744
H 0.5946 3.0594 -1.7199
H -0.2071 2.3245 -4.6936
C -0.4708 0.0228 -2.7388
C -0.3335 1.5897 -0.4644
H 1.2420 -0.3091 1.2134
C -1.4037 -0.2269 0.9356
C -0.8976 0.3208 -0.3768
H -0.2731 2.2078 0.4229
H -0.5243 -0.5990 -3.6234
C 1.3107 0.3678 3.7402
H 1.4437 -2.0308 1.5801
O -0.3018 -3.5277 1.9414
H -1.3793 -1.4555 -1.4767
C 0.0926 1.2967 -2.8313
C -0.9570 -0.4599 -1.5314
H 1.3949 2.5460 -4.0002
H 0.6337 -1.6066 3.9429
H -2.4380 -0.5565 0.8440
C 0.5931 1.8246 -4.1463
H 1.3406 0.5639 4.8021
C -0.5769 -1.3885 1.4052
N -1.1683 -2.5200 1.4672
H -1.3630 0.5572 1.6953
H 1.6098 1.1685 3.0758
SMILES: C=CC/C(Cc1ccc(C)cc1)=N\O

15
C4H7NO3
H 0.9922 1.4583 0.8715
O -1.5694 -1.0792 2.0991
O -0.5359 1.0865 -1.7903
H 0.1859 -1.5907 -1.0997
H -0.2120 -2.4552 0.4032
H -1.9023 -0.7549 2.9383
O 1.4151 2.1723 -1.6003
H 1.0902 2.5409 -2.4313
C -0.1224 -0.3380 0.6059
H -1.4650 -1.5887 -0.4703
C 0.4748 1.3033 -1.1779
C -0.4129 -1.5668 -0.1939
C 0.8738 0.6703 0.1293
N -0.6668 -0.0698 1.7305
H 1.8547 0.2117 -0.0139
SMILES: C/C(CC(=O)O)=N\O

24
C11H11NO
H 1.6079 2.8460 -2.2853
H -0.5438 -3.1513 1.4887
H 0.7357 0.7467 -3.0425
C 0.5052 0.1179 -2.1943
H 0.6020 4.0998 -1.5243
H 0.6400 -1.6812 -3.3533
H 0.1223 -3.1863 -1.4653
H -0.1041 2.9437 -2.6768
C 0.2671 0.7038 -0.9504
H -0.0678 -0.5985 4.1320
C -0.5430 -1.0612 2.0991
C -0.0282 -0.1659 0.1092
C 0.3079 2.1595 -0.7215
H -0.3262 1.0541 1.7694
C 0.6239 3.0738 -1.8767
C -0.4165 -2.1134 1.2334
C -0.0867 -1.5701 -0.0512
C -0.8745 -1.0429 3.5486
N -0.3062 0.1128 1.4148
C 0.4525 -1.2681 -2.3727
H -1.7807 -0.4671 3.7377
C 0.1602 -2.1163 -1.3127
O 0.0872 2.6213 0.3905
H -1.0341 -2.0574 3.9037
SMILES: CC(=O)c1cccc2cc(C)[nH]c12

21
C9H8N2O2
C 1.7906 -0.8488 -0.8567
O 2.3671 -0.0972 -1.5972
C -2.2984 0.9332 -0.1698
C -0.7609 2.7498 0.1836
C 0.8997 -2.7858 0.0419
H 1.2682 2.1890 0.6069
H -3.2945 0.5765 -0.3896
N 1.5471 -2.1859 -1.0450
N 0.7841 -1.8070 0.9896
H 1.9353 -0.0449 1.1207
C 0.2671 1.8388 0.3932
H -0.5596 3.8099 0.2418
C 1.1616 -0.4994 0.5008
H 1.8215 -2.7052 -1.8603
C -1.2695 0.0206 0.0363
C 0.0169 0.4707 0.3229
C -2.0461 2.2982 -0.0962
H -1.4721 -1.0405 -0.0277
O 0.5397 -3.9332 0.1048
H 0.1490 -1.9450 1.7548
H -2.8467 3.0063 -0.2548
SMILES: O=C1NC(=O)[C@@H](c2ccccc2)N1

20
C8H6N4O2
C -0.6674 0.9051 0.0376
H -0.3305 -1.6490 -0.1175
N 0.5582 -1.1803 -0.1253
O 3.6452 -2.9064 -0.1059
H -1.9522 3.8367 1.1101
N -3.0381 2.3886 0.1363
O 1.7041 0.7451 0.1399
H 3.5889 -0.8278 0.0061
H -1.8875 -0.5516 -1.0111
H -3.9217 0.8266 -0.8636
C 1.6813 -1.9887 -0.1265
H 0.2094 2.5875 1.0336
C -1.8981 2.8587 0.6509
C -1.8457 0.4046 -0.5079
N 1.5317 -3.3481 -0.2036
C 0.6360 0.1749 0.0213
N 2.6662 -3.9027 -0.1922
C -2.9945 1.1851 -0.4367
C -0.6947 2.1673 0.6188
C 3.0094 -1.7256 -0.0642
SMILES: O=C(Nc1conn1)c1ccncc1